# Conformers of CC#C/C=C/C=C\C=C\c1ccc(C)cc1 (computed, gas phase, atoms numbered as in the SMILES, hydrogens last, machine-learned potential, ±0.004 eV)

conformer,shape,relative energy (eV)
1,C4-C5-C6-C7 180°; C6-C7-C8-C9 -180°; C8-C9-C10-C11 176°,0.000
2,C4-C5-C6-C7 -180°; C6-C7-C8-C9 -179°; C8-C9-C10-C11 6°,0.003
3,C4-C5-C6-C7 -38°; C6-C7-C8-C9 175°; C8-C9-C10-C11 -3°,0.145
4,C4-C5-C6-C7 174°; C6-C7-C8-C9 -39°; C8-C9-C10-C11 168°,0.148
5,C4-C5-C6-C7 174°; C6-C7-C8-C9 -39°; C8-C9-C10-C11 -13°,0.150